# Conformers, calculated (isolated molecules, atoms numbered as in the SMILES, hydrogens last, machine-learned potential, ±0.4 kJ/mol)

## O=C(Oc1ccccc1)c1cc[nH]c1

conformer: shape | ΔE (kJ/mol)
- 1: O1-C2-O3-C4 1°; C2-O3-C4-C5 -122°; O1-C2-C10-C11 1° | 0.0
- 2: O1-C2-O3-C4 1°; C2-O3-C4-C5 60°; O1-C2-C10-C11 -179° | 0.1
- 3: O1-C2-O3-C4 0°; C2-O3-C4-C5 -91°; O1-C2-C10-C11 0° | 0.7

## N#CCCOC(=O)OCCO

- 1: C2-C3-C4-O5 60°; C3-C4-O5-C6 77°; C4-O5-C6-O7 0°; O5-C6-O8-C9 178°; C6-O8-C9-C10 -176° | 0.0
- 2: C2-C3-C4-O5 175°; C3-C4-O5-C6 80°; C4-O5-C6-O7 -3°; O5-C6-O8-C9 -179°; C6-O8-C9-C10 88°; hydrogen bond O11-H···O7 2.20 Å | 1.3
- 3: C2-C3-C4-O5 -175°; C3-C4-O5-C6 -81°; C4-O5-C6-O7 1°; O5-C6-O8-C9 -179°; C6-O8-C9-C10 86° | 1.9
- 4: C2-C3-C4-O5 66°; C3-C4-O5-C6 -176°; C4-O5-C6-O7 0°; O5-C6-O8-C9 179°; C6-O8-C9-C10 -177° | 2.1
- 5: C2-C3-C4-O5 -179°; C3-C4-O5-C6 -180°; C4-O5-C6-O7 2°; O5-C6-O8-C9 179°; C6-O8-C9-C10 -89°; hydrogen bond O11-H···O7 2.20 Å | 2.7